## Conformers, calculated (isolated molecules, atoms numbered as in the SMILES, hydrogens last, from a machine-learned potential, ±0.004 eV)

### COC(=O)CCCCC1CC1

conformer: shape | ΔE (eV)
- 1: C1-O2-C3-O4 0°; O2-C3-C5-C6 180°; C3-C5-C6-C7 -180°; C5-C6-C7-C8 -179°; C6-C7-C8-C9 179° | 0.000
- 2: C1-O2-C3-O4 -2°; O2-C3-C5-C6 156°; C3-C5-C6-C7 -65°; C5-C6-C7-C8 -62°; C6-C7-C8-C9 -175° | 0.014
- 3: C1-O2-C3-O4 -1°; O2-C3-C5-C6 174°; C3-C5-C6-C7 178°; C5-C6-C7-C8 -178°; C6-C7-C8-C9 -65° | 0.018
- 4: C1-O2-C3-O4 0°; O2-C3-C5-C6 -117°; C3-C5-C6-C7 60°; C5-C6-C7-C8 62°; C6-C7-C8-C9 174° | 0.023
- 5: C1-O2-C3-O4 0°; O2-C3-C5-C6 -176°; C3-C5-C6-C7 176°; C5-C6-C7-C8 64°; C6-C7-C8-C9 176° | 0.023

### COC(=O)CCCCNC(C)=O

- 1: C1-O2-C3-O4 -1°; O2-C3-C5-C6 -87°; C3-C5-C6-C7 -58°; C5-C6-C7-C8 -64°; C6-C7-C8-N9 78°; hydrogen bond N9-H···O4 2.01 Å | 0.000
- 2: C1-O2-C3-O4 1°; O2-C3-C5-C6 -122°; C3-C5-C6-C7 60°; C5-C6-C7-C8 64°; C6-C7-C8-N9 64° | 0.041
- 3: C1-O2-C3-O4 0°; O2-C3-C5-C6 -81°; C3-C5-C6-C7 -55°; C5-C6-C7-C8 -63°; C6-C7-C8-N9 -65° | 0.044
- 4: C1-O2-C3-O4 0°; O2-C3-C5-C6 -179°; C3-C5-C6-C7 -179°; C5-C6-C7-C8 -179°; C6-C7-C8-N9 -63° | 0.059
- 5: C1-O2-C3-O4 1°; O2-C3-C5-C6 80°; C3-C5-C6-C7 54°; C5-C6-C7-C8 57°; C6-C7-C8-N9 174° | 0.066

### COC(=O)CCCCN[N+](=O)[O-]

- 1: C1-O2-C3-O4 0°; O2-C3-C5-C6 98°; C3-C5-C6-C7 56°; C5-C6-C7-C8 66°; C6-C7-C8-N9 -70°; hydrogen bond N9-H···O4 2.01 Å | 0.000
- 2: C1-O2-C3-O4 -2°; O2-C3-C5-C6 -92°; C3-C5-C6-C7 -64°; C5-C6-C7-C8 116°; C6-C7-C8-N9 -62°; hydrogen bond N9-H···O4 2.11 Å | 0.048
- 3: C1-O2-C3-O4 1°; O2-C3-C5-C6 -172°; C3-C5-C6-C7 69°; C5-C6-C7-C8 180°; C6-C7-C8-N9 179° | 0.060
- 4: C1-O2-C3-O4 1°; O2-C3-C5-C6 -167°; C3-C5-C6-C7 64°; C5-C6-C7-C8 56°; C6-C7-C8-N9 58° | 0.081
- 5: C1-O2-C3-O4 2°; O2-C3-C5-C6 -165°; C3-C5-C6-C7 65°; C5-C6-C7-C8 59°; C6-C7-C8-N9 55° | 0.085

### COC(=O)CCCCOC(C)=O

- 1: C1-O2-C3-O4 1°; O2-C3-C5-C6 -162°; C3-C5-C6-C7 82°; C5-C6-C7-C8 -60°; C6-C7-C8-O9 74° | 0.000
- 2: C1-O2-C3-O4 -1°; O2-C3-C5-C6 170°; C3-C5-C6-C7 -70°; C5-C6-C7-C8 178°; C6-C7-C8-O9 63° | 0.014
- 3: C1-O2-C3-O4 -1°; O2-C3-C5-C6 166°; C3-C5-C6-C7 -69°; C5-C6-C7-C8 -180°; C6-C7-C8-O9 61° | 0.016
- 4: C1-O2-C3-O4 -1°; O2-C3-C5-C6 166°; C3-C5-C6-C7 -64°; C5-C6-C7-C8 -58°; C6-C7-C8-O9 -58° | 0.032
- 5: C1-O2-C3-O4 0°; O2-C3-C5-C6 177°; C3-C5-C6-C7 180°; C5-C6-C7-C8 180°; C6-C7-C8-O9 60° | 0.039

### COC(=O)CCCCON=O

- 1: C1-O2-C3-O4 0°; O2-C3-C5-C6 167°; C3-C5-C6-C7 -83°; C5-C6-C7-C8 62°; C6-C7-C8-O9 -74° | 0.000
- 2: C1-O2-C3-O4 1°; O2-C3-C5-C6 -169°; C3-C5-C6-C7 69°; C5-C6-C7-C8 -179°; C6-C7-C8-O9 -63° | 0.007
- 3: C1-O2-C3-O4 0°; O2-C3-C5-C6 74°; C3-C5-C6-C7 53°; C5-C6-C7-C8 56°; C6-C7-C8-O9 52° | 0.011
- 4: C1-O2-C3-O4 -1°; O2-C3-C5-C6 167°; C3-C5-C6-C7 -64°; C5-C6-C7-C8 -58°; C6-C7-C8-O9 -54° | 0.013
- 5: C1-O2-C3-O4 1°; O2-C3-C5-C6 -168°; C3-C5-C6-C7 70°; C5-C6-C7-C8 -178°; C6-C7-C8-O9 -178° | 0.032

### COC(=O)CCCCP(=O)(O)O

- 1: C1-O2-C3-O4 -1°; O2-C3-C5-C6 163°; C3-C5-C6-C7 -71°; C5-C6-C7-C8 179°; C6-C7-C8-P9 177° | 0.000
- 2: C1-O2-C3-O4 -1°; O2-C3-C5-C6 163°; C3-C5-C6-C7 -70°; C5-C6-C7-C8 180°; C6-C7-C8-P9 178° | 0.001
- 3: C1-O2-C3-O4 -1°; O2-C3-C5-C6 -67°; C3-C5-C6-C7 -52°; C5-C6-C7-C8 -57°; C6-C7-C8-P9 -170° | 0.024
- 4: C1-O2-C3-O4 0°; O2-C3-C5-C6 64°; C3-C5-C6-C7 59°; C5-C6-C7-C8 178°; C6-C7-C8-P9 -72° | 0.029
- 5: C1-O2-C3-O4 -1°; O2-C3-C5-C6 178°; C3-C5-C6-C7 178°; C5-C6-C7-C8 175°; C6-C7-C8-P9 62° | 0.034